Calculated enthalpies of isomers (isolated molecules, 298.15 K, machine-learned potential, ±0.3 kcal/mol)

C11H20BrCl2N5SSi:

isomer                                             enthalpy above the lowest of these (kcal/mol)
NC[Si](CCl)(CCl)N1CCC[C@@H](C[C@H](Br)c2nnsn2)C1   0.0
NC[Si](CCl)(CCl)N1CCC[C@@H](C[C@@H](Br)c2nnsn2)C1  1.7

C6H9Br:

isomer             enthalpy above the lowest of these (kcal/mol)
C=C(C)C/C=C\Br     0.0
C=CC[C@@H](Br)C=C  1.8
Br/C=C\C1CCC1      7.3
CC#CCCCBr          8.8
CC#C[C@@H](Br)CC   9.6
C#CCC[C@@H](C)Br   9.9
C#CC[C@@H](Br)CC   10.9
C#CC[C@@H](C)CBr   11.0
CCCC#CCBr          12.7
C#CCCCCBr          12.7
C#C[C@@H](Br)CCC   14.6